Distorted molecules, computed positions (Å) and forces (meV/Å, ±9). Atoms in the order of the SMILES, hydrogens last

COC(=O)C/C(=N\O)c1ccc(C#N)cc1

Energy above the relaxed shape: 9913 meV

atom x y z Fx Fy Fz
C1 -2.976 -3.437 -0.773 7390 -1493 421
O2 -2.146 -2.359 -1.315 -5621 -5241 -5708
C3 -1.556 -1.608 -0.557 1804 3478 -4664
O4 -1.456 -1.814 0.551 1274 17 8676
C5 -0.911 -0.642 -1.503 -27571 15401 8310
C6 -0.700 0.910 -0.443 1798 -7099 -3584
N7 -1.627 1.645 -0.154 2576 3223 2613
O8 -2.712 1.230 -0.649 -8653 3172 -1214
C9 0.598 0.928 0.029 1426 6456 2432
C10 1.446 0.030 0.438 710 -8071 -976
C11 2.696 0.216 1.035 249 -4699 -1011
C12 3.077 1.471 1.297 2119 1499 520
C13 4.339 1.569 1.935 4273 1277 1011
N14 5.457 1.717 2.323 -3259 -536 -844
C15 2.341 2.602 0.866 -1212 -3110 1528
C16 1.081 2.210 0.439 354 3249 -1742
H17 -2.131 -4.164 -0.342 -1898 1202 -410
H18 -3.449 -3.079 0.032 -2640 1007 2464
H19 -3.330 -3.997 -1.549 -1855 -594 -1894
H20 -0.198 -0.879 -1.693 26118 -8142 -7744
H21 -1.664 -0.003 -2.314 2317 -2906 2033
H22 -3.373 2.119 -0.456 2199 -4039 -969
H23 1.107 -1.091 0.174 1098 2299 877
H24 3.408 -0.819 1.113 -2027 3424 296
H25 2.552 3.590 1.210 243 415 -275
H26 0.579 3.123 0.169 -1213 -188 -146

CC(C)/N=C/C=C\CN

Energy above the relaxed shape: 4473 meV

atom x y z Fx Fy Fz
C1 2.713 1.355 0.804 1855 -2832 -464
C2 1.319 1.009 1.182 -1132 4201 3516
C3 1.293 1.280 2.749 -1248 1958 -721
N4 0.834 -0.330 0.906 8856 2160 6140
C5 -0.002 -0.312 0.102 -9754 -552 -6663
C6 -0.577 -1.560 -0.298 -2353 -6885 -1710
C7 -1.750 -1.998 -1.077 6109 13390 4972
C8 -2.537 -0.879 -1.662 -1564 1490 -1043
N9 -2.445 -0.869 -3.176 -11343 -4123 4081
H10 3.144 2.319 0.926 -628 1037 560
H11 2.766 1.138 -0.220 560 -174 -1858
H12 3.471 0.646 1.260 -965 582 -222
H13 0.604 1.908 0.722 1416 -2394 807
H14 1.578 2.333 3.081 6 -1142 -1088
H15 1.899 0.633 3.323 632 -1053 326
H16 0.270 1.237 3.081 -473 -495 359
H17 -0.619 0.559 -0.211 931 118 -179
H18 0.014 -2.519 0.116 -1072 2374 -845
H19 -1.842 -2.885 -1.284 -1381 -9199 -2061
H20 -2.283 0.238 -1.456 -15 -2274 677
H21 -3.630 -1.036 -1.276 1587 579 -1344
H22 -2.873 -1.867 -3.391 1435 2784 -303
H23 -1.639 -0.802 -3.518 8543 450 -2936